Computed effects of one substituent (gas phase, 298.15 K, ±2 kJ/mol):

Bond dissociation enthalpy

{"substituent": "hydroxy", "molecule": "[N-]=[N+]=CCC(O)CO", "product": "[N-]=[N+]=CC[CH]O + [CH2]O", "bond_dissociation_enthalpy_kj_per_mol": 357}
{"substituent": "ethyl", "molecule": "CCCC(O)CC=[N+]=[N-]", "product": "[CH2]CC + [N-]=[N+]=CC[CH]O", "bond_dissociation_enthalpy_kj_per_mol": 363}
{"substituent": "H", "molecule": "CC(O)CC=[N+]=[N-]", "product": "[CH3] + [N-]=[N+]=CC[CH]O", "bond_dissociation_enthalpy_kj_per_mol": 366}
{"substituent": "fluoro", "molecule": "[N-]=[N+]=CCC(O)CF", "product": "[N-]=[N+]=CC[CH]O + [CH2]F", "bond_dissociation_enthalpy_kj_per_mol": 371}
{"substituent": "trifluoromethyl", "molecule": "[N-]=[N+]=CCC(O)CC(F)(F)F", "product": "[N-]=[N+]=CC[CH]O + [CH2]C(F)(F)F", "bond_dissociation_enthalpy_kj_per_mol": 371}

Hydrogenation of the C=C bond with [H][H]

{"substituent": "2-furyl", "molecule": "NC1=CC1c1ccco1", "product": "NC1CC1c1ccco1", "reaction_enthalpy_kj_per_mol": -197}
{"substituent": "chloromethyl", "molecule": "NC1=CC1CCl", "product": "NC1CC1CCl", "reaction_enthalpy_kj_per_mol": -195}
{"substituent": "dimethylamino", "molecule": "CN(C)C1C=C1N", "product": "CN(C)C1CC1N", "reaction_enthalpy_kj_per_mol": -195}
{"substituent": "trifluoromethyl", "molecule": "NC1=CC1C(F)(F)F", "product": "NC1CC1C(F)(F)F", "reaction_enthalpy_kj_per_mol": -194}
{"substituent": "4-cyanophenyl", "molecule": "N#Cc1ccc(C2C=C2N)cc1", "product": "N#Cc1ccc(C2CC2N)cc1", "reaction_enthalpy_kj_per_mol": -187}